**Enthalpies of isomers, calculated (gas phase, 298.15 K)**

C12H12N4 (±0.7 kcal/mol):

| isomer | ΔH relative to the lowest isomer listed (kcal/mol) |
| --- | --- |
| c1ccc(CC[C@H]2Cc3nnncc32)nc1 | 46.0 |
| Cc1cccc2nc(C#N)cc(N(C)N)c12 | 5.7 |
| c1cc(Cc2nccc3c2CCN3)cnn1 | 0.0 |
| C#Cc1cc(N)c2ncc(N(C)C)nc2c1 | 10.7 |

C12H20N6O3 (±0.3 kcal/mol):

| isomer | ΔH relative to the lowest isomer listed (kcal/mol) |
| --- | --- |
| O=[N+]([O-])[C@]12C[C@@H](CCCc3nnc[nH]3)CN[C@H]1CNCO2 | 4.0 |
| O=[N+]([O-])[C@]12C[C@H](CCCc3nnc[nH]3)CN[C@H]1CNCO2 | 0.0 |
| O=[N+]([O-])[C@]12C[C@@H](CCCc3nnc[nH]3)CN[C@@H]1CNCO2 | 1.6 |
| O=[N+]([O-])[C@]12C[C@H](CCCc3nnc[nH]3)CN[C@@H]1CNCO2 | 4.6 |

C12H14FN7O2S2 (±0.3 kcal/mol):

| isomer | ΔH relative to the lowest isomer listed (kcal/mol) |
| --- | --- |
| CSc1[nH]c(N(C)C#N)nc1S(=O)(=O)[C@H](N)/C=C/c1nc(F)c[nH]1 | 0.0 |
| CSc1[nH]c(N(C)C#N)nc1S(=O)(=O)[C@H](N)/C=C\c1nc(F)c[nH]1 | 0.4 |

C8H12N2O (±0.5 kcal/mol):

| isomer | ΔH relative to the lowest isomer listed (kcal/mol) |
| --- | --- |
| CONc1ccc(CN)cc1 | 54.0 |
| N#CC[C@H]1CC[C@H](CN)C1=O | 10.6 |
| CCOc1ccccc1NN | 35.5 |
| Nc1ccc(C[C@H](N)O)cc1 | 0.0 |
| C=C(C)c1cc(COC)[nH]n1 | 39.2 |
| CN(CC#N)C(=O)CC1CC1 | 33.2 |

C10H15F2N3O5 (±0.3 kcal/mol):

| isomer | ΔH relative to the lowest isomer listed (kcal/mol) |
| --- | --- |
| COCO/N=C/c1onc(OCCN)c1C(F)(F)CO | 0.0 |
| COCO/N=C\c1onc(OCCN)c1C(F)(F)CO | 2.2 |

C16H24FNO4S (±0.3 kcal/mol):

| isomer | ΔH relative to the lowest isomer listed (kcal/mol) |
| --- | --- |
| CCO[C@]1([C@@H](O)c2ccnc(O)c2)C[C@H](S)[C@@H](OC)CC[C@H]1F | 2.8 |
| CCO[C@]1([C@H](O)c2ccnc(O)c2)C[C@H](S)[C@H](OC)CC[C@H]1F | 3.8 |
| CCO[C@]1([C@@H](O)c2ccnc(O)c2)C[C@H](S)[C@@H](OC)CC[C@@H]1F | 2.8 |
| CCO[C@]1([C@@H](O)c2ccnc(O)c2)C[C@H](S)[C@H](OC)CC[C@H]1F | 0.0 |

C15H24N3O2PS (±0.3 kcal/mol):

| isomer | ΔH relative to the lowest isomer listed (kcal/mol) |
| --- | --- |
| CC#CC[P@](C)[C@@H](c1ccc(NCS(N)(=O)=O)nc1)C(C)C | 1.6 |
| CC#CC[P@](C)[C@H](c1ccc(NCS(N)(=O)=O)nc1)C(C)C | 0.0 |

C10H9NO (±0.2 kcal/mol):

| isomer | ΔH relative to the lowest isomer listed (kcal/mol) |
| --- | --- |
| C=C/C=C(/CC#N)C(=O)C#CC | 2.5 |
| C=C/C=C(\CC#N)C(=O)C#CC | 0.0 |